# Calculated geometry (gas phase, Å, at the energy minimum)

30
C8H13N7OSi
N -2.94 -0.29 -0.02
C -0.37 2.24 1.62
C -0.35 2.34 -1.49
H 5.05 -4.28 -0.15
C 4.31 -3.50 -0.11
N -1.61 -2.11 -0.06
H -2.84 3.77 0.09
O 1.27 0.00 0.01
N 3.43 -1.62 -0.04
H 0.62 1.85 -1.53
N 1.11 -2.27 -0.04
C 2.47 -2.55 -0.06
H 0.47 -3.05 -0.07
H 0.61 1.76 1.64
C -2.87 -1.61 -0.05
C 0.60 -1.02 -0.02
H -3.53 2.42 -0.82
N 4.64 -2.23 -0.07
C -2.96 2.68 0.07
H 3.31 -0.62 -0.00
Si -1.28 1.89 0.05
H -0.20 3.42 -1.51
H -3.75 -2.23 -0.08
N 2.97 -3.76 -0.11
H -0.94 1.91 2.49
C -0.88 -1.01 -0.02
H -0.22 3.32 1.72
N -1.64 0.11 -0.00
H -3.53 2.38 0.94
H -0.92 2.07 -2.37
SMILES: C[Si](C)(C)n1ncnc1C(=O)Nc1ncn[nH]1

29
C9H12N4O2SSi
N 0.74 -1.28 -0.42
O -1.91 0.87 -1.55
C -2.57 2.98 -0.39
H -0.40 -0.13 2.41
C 0.34 -0.91 2.51
H 3.35 -2.11 2.29
H 3.14 0.70 0.08
H -0.16 -1.88 2.55
H -3.97 1.62 -3.08
C 2.81 -2.26 1.35
S -3.80 4.11 -0.70
C 0.35 -2.41 -2.16
Si 1.59 -0.89 1.14
H 0.86 -0.77 3.46
H -1.88 3.06 0.43
N -4.41 3.35 -2.02
H 3.06 0.94 1.82
C -2.66 2.00 -1.34
C -0.93 0.53 -0.70
H 1.77 1.56 0.79
N 1.13 -2.39 -1.10
C -0.27 -0.71 -1.14
H 3.53 -2.29 0.54
O -0.62 1.14 0.29
C 2.46 0.73 0.93
H 2.32 -3.23 1.40
N -0.54 -1.40 -2.23
H 0.42 -3.19 -2.90
C -3.72 2.26 -2.25
SMILES: C[Si](C)(C)n1ncnc1C(=O)Oc1cnsc1

19
C4H10N4Si
H 0.04 -1.58 -1.95
C 0.65 -1.68 -1.05
H -2.37 -0.77 -0.22
C 1.10 -0.54 1.79
N 0.59 3.15 -0.62
H 0.75 0.19 2.52
H -0.59 3.36 -2.39
H 2.13 -0.28 1.53
N -0.57 1.46 -1.48
N 0.79 2.10 0.15
H 1.11 -1.52 2.27
C -0.24 2.73 -1.60
N 0.09 1.10 -0.38
Si 0.02 -0.58 0.29
C -1.76 -0.88 0.68
H -2.13 -0.18 1.42
H -1.91 -1.89 1.07
H 0.62 -2.73 -0.73
H 1.68 -1.44 -1.31
SMILES: C[Si](C)(C)n1ncnn1

27
C7H12N4O3Si
H 2.72 1.23 2.16
C -1.45 -0.29 -0.01
N -1.31 0.83 0.74
H 3.62 -2.25 1.35
N 0.57 -0.08 0.36
C -3.93 0.15 -0.23
N -0.03 0.95 0.97
H -4.86 -0.36 -0.49
Si 2.35 -0.40 0.36
O -4.72 2.32 -0.70
H 2.61 0.30 -1.99
H 4.18 0.97 1.21
H 1.99 -2.77 0.90
O -2.90 -1.85 -1.01
C 2.57 -1.96 1.34
H -4.60 3.08 -1.28
H 2.21 -1.41 -1.87
H 2.88 1.99 0.58
C 3.10 1.09 1.15
N -0.29 -0.88 -0.26
C -3.82 1.40 -1.06
C 2.80 -0.61 -1.42
H -3.98 0.44 0.82
H 2.25 -1.82 2.37
O -3.04 1.56 -1.96
C -2.77 -0.78 -0.48
H 3.86 -0.86 -1.52
SMILES: C[Si](C)(C)n1nnc(C(=O)CC(=O)O)n1